**Calculated heats of reaction (gas phase, 298.15 K, ±0.03 eV)**

{"reaction": "CSC1CCN(C(=O)O)CC1 + O = CSC1CCN(C=O)CC1 + OO", "type": "reverse of the oxidation of the C(=O)-H group with hydrogen peroxide", "delta_h_ev": 3.555, "delta_g_ev": 3.496}